**Computed electron affinities of radicals (isolated molecules, 298.15 K, ±0.02 eV)**

| radical | anion | electron affinity (eV) |
| --- | --- | --- |
| [CH2]C(=O)CNCC1CC1 | [CH2-]C(=O)CNCC1CC1 | 2.084 |
| CC(=O)[CH]NCC1CC1 | CC(=O)[CH-]NCC1CC1 | 1.131 |
| CC(=O)C[N]CC1CC1 | CC(=O)C[N-]CC1CC1 | 1.347 |